## Geometry and vibrations, calculated (isolated molecules, Å, at the energy minimum)

### COCOc1cccc(F)c1, C8H9FO2

Vibrational wavenumbers, cm⁻¹: 38, 70, 120, 180, 199, 241, 274, 300, 427, 459, 469, 515, 552, 622, 656, 694, 739, 780, 873, 884, 942, 961, 982, 1018, 1066, 1099, 1118, 1164, 1187, 1191, 1200, 1241, 1295, 1309, 1340, 1353, 1441, 1482, 1497, 1500, 1517, 1523, 1530, 1646, 1662, 3020, 3045, 3096, 3113, 3159, 3197, 3225, 3226, 3234
Zero-point energy: 4.319 eV
Entropy at 298.15 K (vibrations below 60 cm^-1 counted as 60): 413.5 J/(mol K)
Rotational constants (GHz): 2.667, 0.583, 0.523

20
COCOc1cccc(F)c1 C8H9FO2
C -1.534 2.502 -1.123
O -1.886 1.130 -1.050
C -1.030 0.320 -1.780
O 0.294 0.317 -1.296
C 0.544 -0.367 -0.139
C -0.442 -0.882 0.699
C -0.057 -1.581 1.841
C 1.279 -1.760 2.168
C 2.226 -1.217 1.315
F 3.527 -1.374 1.609
C 1.893 -0.526 0.170
H -2.301 3.052 -0.589
H -0.564 2.684 -0.661
H -1.503 2.836 -2.164
H -0.936 0.672 -2.809
H -1.448 -0.686 -1.748
H -1.487 -0.720 0.490
H -0.821 -1.984 2.491
H 1.590 -2.293 3.053
H 2.656 -0.124 -0.478

### CCCCCP(C)C, C7H17P

Vibrational wavenumbers, cm⁻¹: 48, 54, 85, 124, 133, 186, 197, 208, 232, 248, 280, 294, 369, 448, 681, 722, 730, 743, 751, 808, 830, 876, 904, 917, 961, 967, 1026, 1065, 1071, 1087, 1132, 1223, 1228, 1289, 1302, 1314, 1329, 1336, 1338, 1375, 1408, 1417, 1459, 1468, 1471, 1477, 1482, 1490, 1496, 1507, 1508, 1518, 3002, 3010, 3019, 3021, 3023, 3028, 3034, 3039, 3051, 3064, 3077, 3107, 3108, 3109, 3114, 3125, 3126
Zero-point energy: 6.179 eV
Entropy at 298.15 K (vibrations below 60 cm^-1 counted as 60): 448.8 J/(mol K)
Rotational constants (GHz): 4.606, 0.533, 0.508

25
CCCCCP(C)C C7H17P
C 0.314 3.274 -2.506
C 0.204 2.658 -1.120
C 0.337 1.142 -1.140
C 0.241 0.517 0.245
C 0.388 -1.000 0.221
P 0.339 -1.756 1.901
C -1.466 -1.648 2.231
C 0.426 -3.525 1.416
H 0.219 4.358 -2.472
H -0.465 2.890 -3.165
H 1.277 3.036 -2.961
H -0.756 2.928 -0.672
H 0.975 3.075 -0.468
H 1.294 0.868 -1.593
H -0.440 0.718 -1.784
H -0.719 0.789 0.693
H 1.014 0.944 0.890
H 1.353 -1.266 -0.221
H -0.389 -1.449 -0.407
H -2.051 -2.018 1.386
H -1.751 -0.617 2.437
H -1.706 -2.241 3.113
H 1.416 -3.747 1.020
H 0.270 -4.152 2.293
H -0.323 -3.778 0.663

### CN(CC(F)F)C(=O)Cc1ccc(N)cc1, C11H14F2N2O

Vibrational wavenumbers, cm⁻¹: 19, 25, 48, 56, 77, 94, 114, 147, 167, 256, 267, 276, 315, 325, 386, 396, 416, 419, 469, 475, 516, 517, 577, 610, 625, 654, 703, 718, 793, 818, 832, 842, 867, 894, 946, 964, 979, 1027, 1034, 1082, 1092, 1112, 1141, 1147, 1153, 1158, 1201, 1215, 1228, 1260, 1303, 1308, 1334, 1349, 1356, 1362, 1406, 1444, 1446, 1462, 1472, 1480, 1495, 1501, 1536, 1559, 1633, 1658, 1676, 1710, 3047, 3064, 3079, 3114, 3116, 3131, 3149, 3162, 3168, 3169, 3180, 3184, 3568, 3670
Zero-point energy: 6.617 eV
Entropy at 298.15 K (vibrations below 60 cm^-1 counted as 60): 533.2 J/(mol K)
Rotational constants (GHz): 0.864, 0.296, 0.262

30
CN(CC(F)F)C(=O)Cc1ccc(N)cc1 C11H14F2N2O
C 1.221 0.583 -1.778
N 1.499 -0.787 -1.383
C 2.874 -1.146 -1.106
C 3.230 -0.948 0.347
F 4.526 -1.303 0.539
F 3.123 0.372 0.673
C 0.547 -1.694 -1.020
O 0.859 -2.768 -0.523
C -0.909 -1.324 -1.222
C -1.381 -0.323 -0.193
C -1.098 -0.510 1.161
C -1.529 0.399 2.115
C -2.265 1.526 1.742
N -2.648 2.475 2.692
C -2.552 1.718 0.390
C -2.112 0.803 -0.558
H 1.238 1.262 -0.925
H 0.249 0.650 -2.254
H 1.975 0.900 -2.496
H 3.030 -2.194 -1.351
H 3.535 -0.524 -1.707
H 2.604 -1.518 1.029
H -1.457 -2.260 -1.128
H -1.081 -0.934 -2.225
H -0.535 -1.381 1.472
H -1.295 0.237 3.159
H -3.464 3.007 2.440
H -2.723 2.115 3.629
H -3.113 2.590 0.081
H -2.346 0.973 -1.602

### O=C/C=C(/O)CF, C4H5FO2

Vibrational wavenumbers, cm⁻¹: 80, 181, 197, 274, 320, 389, 519, 557, 589, 793, 835, 842, 1021, 1026, 1032, 1060, 1248, 1252, 1330, 1375, 1421, 1456, 1478, 1658, 1741, 2965, 3106, 3163, 3210, 3760
Zero-point energy: 2.410 eV
Entropy at 298.15 K (vibrations below 60 cm^-1 counted as 60): 344.9 J/(mol K)
Rotational constants (GHz): 4.698, 1.932, 1.381

12
O=C/C=C(/O)CF C4H5FO2
O 0.493 -0.290 2.098
C 1.260 -0.718 1.248
C 1.059 -0.592 -0.181
C -0.029 0.023 -0.687
O -0.189 0.122 -2.010
C -1.124 0.630 0.154
F -2.079 1.170 -0.708
H 2.179 -1.242 1.555
H 1.794 -1.001 -0.859
H -1.017 0.589 -2.176
H -0.743 1.425 0.789
H -1.605 -0.117 0.778

### CC(C)(C)[C@@H]1C[C@@H]1CC(=O)O, C9H16O2

Vibrational wavenumbers, cm⁻¹: 30, 52, 81, 136, 198, 242, 249, 260, 284, 317, 344, 366, 369, 400, 448, 484, 522, 578, 642, 665, 690, 825, 846, 862, 898, 934, 946, 954, 962, 1007, 1017, 1041, 1062, 1073, 1108, 1148, 1154, 1182, 1235, 1239, 1256, 1267, 1305, 1328, 1390, 1399, 1402, 1416, 1435, 1454, 1466, 1487, 1493, 1498, 1509, 1511, 1520, 1530, 1818, 3023, 3027, 3033, 3044, 3097, 3099, 3103, 3104, 3116, 3121, 3124, 3132, 3135, 3166, 3223, 3771
Zero-point energy: 6.488 eV
Entropy at 298.15 K (vibrations below 60 cm^-1 counted as 60): 449.0 J/(mol K)
Rotational constants (GHz): 1.673, 0.750, 0.658

27
CC(C)(C)[C@@H]1C[C@@H]1CC(=O)O C9H16O2
C 1.049 0.742 -1.639
C 0.744 -0.503 -0.806
C -0.663 -0.993 -1.146
C 1.738 -1.608 -1.171
C 0.977 -0.166 0.662
C 0.524 -1.017 1.816
C 0.026 0.401 1.686
C -1.443 0.647 1.480
C -1.738 1.912 0.724
O -0.953 2.787 0.467
O -3.037 1.976 0.358
H 2.081 1.063 -1.486
H 0.916 0.534 -2.702
H 0.397 1.569 -1.360
H -0.668 -1.370 -2.170
H -0.983 -1.809 -0.497
H -1.400 -0.193 -1.095
H 1.529 -2.519 -0.609
H 1.679 -1.840 -2.235
H 2.760 -1.299 -0.947
H 1.978 0.231 0.795
H -0.200 -1.792 1.602
H 1.228 -1.263 2.596
H 0.487 1.125 2.343
H -1.939 -0.179 0.977
H -1.938 0.743 2.450
H -3.148 2.821 -0.094

### COC(=O)[C@@]1(C)CSCC[C@H](Br)C1, C9H15BrO2S

Vibrational wavenumbers, cm⁻¹: 28, 54, 66, 130, 152, 164, 183, 196, 206, 256, 266, 279, 294, 308, 338, 364, 406, 421, 459, 512, 639, 683, 701, 746, 793, 815, 832, 885, 891, 912, 952, 985, 1023, 1033, 1060, 1096, 1131, 1142, 1178, 1186, 1206, 1218, 1232, 1256, 1269, 1273, 1286, 1331, 1344, 1352, 1383, 1402, 1416, 1462, 1474, 1478, 1481, 1494, 1497, 1504, 1508, 1510, 1771, 3039, 3042, 3044, 3055, 3062, 3068, 3088, 3101, 3107, 3111, 3115, 3121, 3138, 3151, 3182
Zero-point energy: 6.344 eV
Entropy at 298.15 K (vibrations below 60 cm^-1 counted as 60): 502.1 J/(mol K)
Rotational constants (GHz): 0.538, 0.449, 0.281

28
COC(=O)[C@@]1(C)CSCC[C@H](Br)C1 C9H15BrO2S
C 2.843 -2.527 -0.187
O 2.342 -1.210 0.078
C 1.230 -0.893 -0.597
O 0.706 -1.639 -1.389
C 0.678 0.468 -0.188
C 1.794 1.447 0.166
C -0.146 1.011 -1.363
S -1.339 2.293 -0.932
C -2.753 1.230 -0.560
C -2.691 0.442 0.744
C -1.493 -0.491 0.862
Br -1.832 -1.677 2.394
C -0.162 0.225 1.085
H 2.092 -3.271 0.065
H 3.106 -2.626 -1.236
H 3.719 -2.635 0.442
H 1.352 2.425 0.359
H 2.334 1.127 1.053
H 2.506 1.543 -0.654
H -0.685 0.205 -1.858
H 0.529 1.445 -2.102
H -2.892 0.559 -1.409
H -3.613 1.899 -0.529
H -3.606 -0.148 0.816
H -2.678 1.128 1.592
H -1.439 -1.178 0.020
H 0.458 -0.344 1.777
H -0.357 1.192 1.551